# Conformers, computed (gas phase, atoms numbered as in the SMILES, hydrogens last, ±0.1 kcal/mol)

## CC/C=C(/S)C1CC1

conformer,shape,energy above the lowest (kcal/mol)
1,C1-C2-C3-C4 -119°; C3-C4-S5-H15 -148°; C3-C4-C6-C7 47°,0.00
2,C1-C2-C3-C4 -118°; C3-C4-S5-H15 7°; C3-C4-C6-C7 125°,0.55
3,C1-C2-C3-C4 -124°; C3-C4-S5-H15 -10°; C3-C4-C6-C7 -123°,0.79
4,C1-C2-C3-C4 -118°; C3-C4-S5-H15 -7°; C3-C4-C6-C7 -56°,0.81

## CC/C=C(\S)C1CC1

conformer,shape,energy above the lowest (kcal/mol)
1,C1-C2-C3-C4 -130°; C3-C4-S5-H15 156°; C3-C4-C6-C7 -102°,0.00
2,C1-C2-C3-C4 -98°; C3-C4-S5-H15 -160°; C3-C4-C6-C7 30°,0.03
3,C1-C2-C3-C4 91°; C3-C4-S5-H15 -17°; C3-C4-C6-C7 -102°,1.14
4,C1-C2-C3-C4 -102°; C3-C4-S5-H15 -10°; C3-C4-C6-C7 -104°,1.63

## CO[C@H]1[C@](S)(CO)CC[C@H]2[C@H](Cl)CSC[C@]21B(O)O

conformer,shape,energy above the lowest (kcal/mol)
1,C1-O2-C3-C4 113°; C3-C4-S5-H24 -43°; C3-C4-C6-O7 -177°; C4-C6-O7-H27 -59°; C15-C16-B17-O18 -8°; O2 on C3 equatorial; S5 on C4 axial; C6 on C4 equatorial; C11 on C10 equatorial; C15 on C16 axial; B17 on C16 equatorial; C9 on C10 axial; Cl12 on C11 axial; B17 on C16 axial; C3 on C16 equatorial,0.00
2,C1-O2-C3-C4 102°; C3-C4-S5-H24 -34°; C3-C4-C6-O7 75°; C4-C6-O7-H27 56°; C15-C16-B17-O18 165°; O2 on C3 equatorial; S5 on C4 axial; C6 on C4 equatorial; C11 on C10 equatorial; C15 on C16 axial; B17 on C16 equatorial; C9 on C10 axial; Cl12 on C11 axial; B17 on C16 axial; C3 on C16 equatorial,0.75
3,C1-O2-C3-C4 119°; C3-C4-S5-H24 153°; C3-C4-C6-O7 178°; C4-C6-O7-H27 -68°; C15-C16-B17-O18 167°; O2 on C3 equatorial; S5 on C4 axial; C6 on C4 equatorial; C11 on C10 equatorial; C15 on C16 axial; B17 on C16 equatorial; C9 on C10 axial; Cl12 on C11 axial; B17 on C16 axial; C3 on C16 equatorial,2.08
4,C1-O2-C3-C4 118°; C3-C4-S5-H24 -88°; C3-C4-C6-O7 60°; C4-C6-O7-H27 -109°; C15-C16-B17-O18 -104°; O2 on C3 axial; S5 on C4 equatorial; C6 on C4 axial; C11 on C10 axial; C15 on C16 equatorial; B17 on C16 axial; C9 on C10 equatorial; Cl12 on C11 equatorial; B17 on C16 equatorial; C3 on C16 axial; hydrogen bond O7-H···O19 2.17 Å,6.65
5,C1-O2-C3-C4 119°; C3-C4-S5-H24 178°; C3-C4-C6-O7 51°; C4-C6-O7-H27 54°; C15-C16-B17-O18 -123°,8.47

## CO[C@H]1[C@](S)(CO)CC[C@@H]2[C@@H](Cl)CSC[C@]12B(O)O

conformer,shape,energy above the lowest (kcal/mol)
1,C1-O2-C3-C4 112°; C3-C4-S5-H24 -49°; C3-C4-C6-O7 -57°; C4-C6-O7-H27 -85°; C15-C16-B17-O18 110°; O2 on C3 equatorial; S5 on C4 axial; C6 on C4 equatorial; C11 on C10 axial; C15 on C16 equatorial; B17 on C16 axial; C9 on C10 equatorial; Cl12 on C11 equatorial; B17 on C16 equatorial; C3 on C16 axial,0.00
2,C1-O2-C3-C4 113°; C3-C4-S5-H24 162°; C3-C4-C6-O7 -175°; C4-C6-O7-H27 -161°; C15-C16-B17-O18 -59°; O2 on C3 equatorial; S5 on C4 axial; C6 on C4 equatorial; C11 on C10 axial; C15 on C16 equatorial; B17 on C16 axial; C9 on C10 equatorial; Cl12 on C11 equatorial; B17 on C16 equatorial; C3 on C16 axial,4.14

## CS(=O)(=O)[C@H]1CO[C@H](C(=O)O)C1

conformer,shape,energy above the lowest (kcal/mol)
1,C1-S2-C5-C6 -56°; O7-C8-C9-O10 -19°; C8-C9-O11-H20 177°,0.00
2,C1-S2-C5-C6 179°; O7-C8-C9-O10 -171°; C8-C9-O11-H20 -2°; hydrogen bond O11-H···O7 1.92 Å,0.08
3,C1-S2-C5-C6 -62°; O7-C8-C9-O10 -166°; C8-C9-O11-H20 -2°; hydrogen bond O11-H···O7 1.97 Å,0.51
4,C1-S2-C5-C6 -57°; O7-C8-C9-O10 -78°; C8-C9-O11-H20 -176°,0.59
5,C1-S2-C5-C6 -58°; O7-C8-C9-O10 146°; C8-C9-O11-H20 -178°,0.69

## CS(=O)(=O)[C@H]1CO[C@@H](C(=O)O)C1

conformer,shape,energy above the lowest (kcal/mol)
1,C1-S2-C5-C6 -53°; O7-C8-C9-O10 32°; C8-C9-O11-H20 -175°,0.00
2,C1-S2-C5-C6 -179°; O7-C8-C9-O10 175°; C8-C9-O11-H20 12°; hydrogen bond O11-H···O7 1.98 Å,0.32
3,C1-S2-C5-C6 58°; O7-C8-C9-O10 -1°; C8-C9-O11-H20 -178°,0.39
4,C1-S2-C5-C6 72°; O7-C8-C9-O10 -146°; C8-C9-O11-H20 1°; hydrogen bond O11-H···O3 2.02 Å,0.44
5,C1-S2-C5-C6 -67°; O7-C8-C9-O10 162°; C8-C9-O11-H20 2°; hydrogen bond O11-H···O7 1.99 Å,0.53